**Bonds broken and formed, computed (gas phase, 298.15 K, bond dissociation enthalpies in kJ/mol, from a machine-learned potential, ±2 kJ/mol)**

C#Cc1cccc2cc(C=O)[nH]c12 + CCl → CC=O + C#Cc1cccc2cc(Cl)[nH]c12: ΔH 25.9 kJ/mol
  broken: C-C in C#Cc1cccc2cc(C=O)[nH]c12 453.9, C-Cl in CCl 349.7
  formed: C-C in CC=O 353.0, C-Cl in C#Cc1cccc2cc(Cl)[nH]c12 424.7

CC(=S)CC(=O)O + F → O=C(O)F + CC(C)=S: ΔH 15.1 kJ/mol
  broken: C-C in CC(=S)CC(=O)O 306.5, F-H in F 570.3
  formed: C-F in O=C(O)F 508.9, C-H in CC(C)=S 352.8